Computed geometry (isolated molecules, Å, at the energy minimum)

Cc1cc(CCO)cc(/C=N/O)n1, C9H12N2O2:

25
C9H12N2O2
C 2.67 -1.78 -1.22
C 1.56 -1.05 -0.53
C 0.23 -1.35 -0.78
C -0.78 -0.66 -0.11
C -2.23 -0.92 -0.40
C -2.71 -0.08 -1.59
O -2.67 1.31 -1.31
C -0.40 0.32 0.80
C 0.97 0.56 0.99
C 1.46 1.59 1.92
N 0.63 2.33 2.55
O 1.31 3.22 3.38
N 1.93 -0.11 0.35
H 3.32 -2.25 -0.49
H 2.29 -2.54 -1.90
H 3.28 -1.07 -1.78
H -0.03 -2.12 -1.49
H -2.84 -0.68 0.47
H -2.37 -1.97 -0.64
H -3.75 -0.31 -1.80
H -2.12 -0.32 -2.47
H -1.76 1.56 -1.12
H -1.12 0.89 1.36
H 2.53 1.68 2.05
H 0.60 3.73 3.77

Rotational constants (GHz): 0.876, 0.552, 0.363

CC(=O)N/C=C(\c1ccc(Cl)cc1)C1CC1, C13H14ClNO:

30
C13H14ClNO
C 3.13 -0.88 -2.77
C 2.92 -0.86 -1.28
O 3.76 -1.27 -0.49
N 1.70 -0.38 -0.87
C 1.35 -0.29 0.47
C 0.16 0.14 0.92
C -0.93 0.53 0.00
C -1.54 1.78 0.11
C -2.57 2.15 -0.74
C -3.01 1.26 -1.71
Cl -4.30 1.72 -2.77
C -2.43 0.00 -1.83
C -1.40 -0.35 -0.97
C -0.11 0.26 2.38
C -0.93 -0.80 3.07
C 0.53 -0.67 3.37
H 4.15 -0.56 -2.98
H 2.43 -0.24 -3.30
H 3.02 -1.90 -3.13
H 1.06 -0.04 -1.56
H 2.15 -0.58 1.14
H -1.20 2.48 0.87
H -3.04 3.13 -0.65
H -2.80 -0.68 -2.58
H -0.96 -1.34 -1.05
H -0.28 1.27 2.74
H -1.65 -0.49 3.82
H -1.24 -1.64 2.46
H 1.19 -1.44 2.99
H 0.82 -0.26 4.33

Rotational constants (GHz): 0.597, 0.266, 0.196

C=C(/C=C/c1cccs1)C(=O)O, C9H8O2S:

20
C9H8O2S
C -2.34 -2.01 -1.34
C -1.07 -1.64 -1.08
C -0.80 -0.44 -0.29
C 0.39 0.08 0.05
C 0.57 1.28 0.85
C 1.77 1.85 1.20
C 1.62 3.02 1.98
C 0.31 3.33 2.22
S -0.75 2.20 1.49
C 0.05 -2.47 -1.61
O 1.22 -2.28 -1.41
O -0.38 -3.50 -2.36
H -3.16 -1.42 -0.95
H -2.56 -2.88 -1.92
H -1.70 0.07 0.05
H 1.30 -0.41 -0.27
H 2.72 1.43 0.90
H 2.45 3.61 2.35
H -0.08 4.16 2.78
H 0.42 -3.97 -2.64

Rotational constants (GHz): 2.349, 0.363, 0.314

C[C@H](c1ccccc1)[C@@H]1CNCC[C@H]1C(N)=O, C14H20N2O:

37
C14H20N2O
C 0.42 1.39 -1.69
C -0.48 0.63 -0.72
C -1.19 1.53 0.27
C -2.34 1.05 0.90
C -3.02 1.82 1.84
C -2.56 3.09 2.16
C -1.41 3.58 1.55
C -0.74 2.80 0.61
C 0.24 -0.51 0.04
C 1.41 -0.03 0.90
N 1.94 -1.14 1.67
C 2.50 -2.17 0.80
C 1.39 -2.74 -0.06
C 0.72 -1.63 -0.89
C -0.44 -2.23 -1.66
N -0.23 -2.41 -2.99
O -1.49 -2.53 -1.12
H -0.15 2.17 -2.19
H 0.81 0.72 -2.46
H 1.27 1.86 -1.19
H -1.27 0.15 -1.30
H -2.71 0.06 0.65
H -3.91 1.43 2.31
H -3.08 3.69 2.89
H -1.04 4.57 1.79
H 0.15 3.21 0.13
H -0.49 -0.96 0.72
H 2.18 0.42 0.25
H 1.06 0.75 1.58
H 2.65 -0.80 2.31
H 2.93 -2.95 1.42
H 3.29 -1.77 0.15
H 1.80 -3.51 -0.73
H 0.64 -3.20 0.57
H 1.46 -1.23 -1.59
H 0.65 -2.22 -3.41
H -0.94 -2.88 -3.52

Rotational constants (GHz): 0.745, 0.307, 0.269

C[C@H](c1ccccc1)[C@@H]1CNCC[C@@H]1C(N)=O, C14H20N2O:

37
C14H20N2O
C 0.62 -2.25 1.59
C 0.66 -1.03 0.67
C 0.84 0.23 1.48
C -0.13 0.64 2.41
C 0.04 1.80 3.15
C 1.18 2.58 2.98
C 2.15 2.19 2.07
C 1.98 1.02 1.33
C -0.59 -0.94 -0.23
C -0.72 -2.17 -1.15
N -1.86 -2.13 -2.06
C -1.85 -0.91 -2.86
C -1.83 0.36 -2.01
C -0.65 0.37 -1.04
C 0.63 0.67 -1.81
N 0.96 1.99 -1.86
O 1.27 -0.18 -2.41
H 1.47 -2.24 2.26
H -0.29 -2.25 2.19
H 0.65 -3.18 1.02
H 1.53 -1.12 0.01
H -1.02 0.05 2.55
H -0.72 2.10 3.86
H 1.31 3.49 3.56
H 3.05 2.78 1.94
H 2.74 0.72 0.62
H -1.47 -0.93 0.42
H 0.19 -2.27 -1.74
H -0.82 -3.07 -0.54
H -2.71 -2.17 -1.52
H -2.73 -0.92 -3.50
H -0.97 -0.94 -3.51
H -2.76 0.40 -1.43
H -1.81 1.24 -2.65
H -0.80 1.19 -0.33
H 1.84 2.22 -2.29
H 0.61 2.62 -1.16

Rotational constants (GHz): 0.786, 0.351, 0.303

CC[C@H](N)[P@](C[N+](=O)[O-])c1ccns1, C7H12N3O2PS:

26
C7H12N3O2PS
C 2.44 -1.78 1.34
C 1.03 -1.48 0.86
C 0.99 -0.45 -0.27
N 1.51 0.87 0.08
P -0.74 -0.38 -0.97
C -0.54 1.06 -2.13
N -0.10 0.56 -3.46
O -0.71 0.95 -4.45
O 0.86 -0.20 -3.48
C -1.61 0.52 0.35
C -2.67 0.01 1.06
C -3.14 0.94 2.02
N -2.52 2.10 2.06
S -1.31 2.10 0.94
H 2.44 -2.52 2.13
H 3.05 -2.16 0.52
H 2.93 -0.89 1.73
H 0.43 -1.11 1.70
H 0.55 -2.40 0.52
H 1.58 -0.82 -1.11
H 1.28 1.11 1.04
H 2.52 0.89 0.01
H -1.47 1.59 -2.27
H 0.25 1.71 -1.77
H -3.09 -0.97 0.89
H -3.97 0.77 2.69

Rotational constants (GHz): 0.653, 0.426, 0.307